Proton affinities (computed, isolated molecules, 298.15 K, from a machine-learned potential, ±0.03 eV)

Nc1ccc(C(CO)CCCl)cc1

ion formed: atom; proton affinity (eV)
[NH3+]c1ccc(C(CO)CCCl)cc1: N; 9.207
Nc1ccc(C(C[OH2+])CCCl)cc1: O; 8.635

Nc1ccc(CC(CO)C(F)(F)F)cc1

[NH3+]c1ccc(CC(CO)C(F)(F)F)cc1: N; 9.167
Nc1ccc(CC(C[OH2+])C(F)(F)F)cc1: O; 8.613